A distorted molecule: computed positions (Å), relaxed positions (Å), forces (eV/Å, ±0.009) and work on the way back, half of force times distance (eV); atoms in the order of the SMILES, hydrogens last

## [N-]=[N+]=NC(=O)/C=C\CN

atom x y z x0 y0 z0 Fx Fy Fz work
N1 2.827 3.052 2.125 2.839 3.069 2.122 -0.507 -1.331 -1.295 -0.012
N2 2.611 2.267 1.317 2.628 2.286 1.344 1.192 3.547 3.493 0.091
N3 2.499 1.470 0.429 2.487 1.434 0.441 -1.191 -2.159 -1.776 0.035
C4 1.196 0.776 0.509 1.212 0.793 0.512 1.715 0.453 -0.535 0.017
O5 0.384 1.022 1.346 0.383 1.063 1.351 -0.677 0.259 0.719 0.007
C6 1.130 -0.190 -0.546 1.079 -0.213 -0.548 -4.553 -1.902 -0.186 0.138
C7 -0.072 -0.885 -0.785 -0.055 -0.888 -0.778 2.628 0.148 -0.253 0.021
C8 -1.364 -0.764 -0.061 -1.361 -0.746 -0.059 0.324 -0.550 1.401 -0.003
N9 -2.399 -1.454 -0.779 -2.404 -1.451 -0.804 -1.207 -0.164 -0.715 0.012
H10 1.949 -0.371 -1.156 1.959 -0.396 -1.147 1.403 -0.182 -0.861 0.005
H11 -0.086 -1.666 -1.583 -0.052 -1.629 -1.570 0.167 0.804 0.604 0.022
H12 -1.300 -1.259 0.951 -1.270 -1.207 0.926 0.231 0.615 -0.856 0.030
H13 -1.547 0.280 0.113 -1.568 0.310 0.126 -0.232 0.605 0.300 0.013
H14 -3.282 -1.489 -0.257 -3.257 -1.477 -0.261 0.703 0.077 -0.181 0.010
H15 -2.613 -0.943 -1.633 -2.624 -0.949 -1.654 0.005 -0.220 0.143 -0.001

Sum of the work: 0.386 eV. Energy above the relaxed shape: 0.391 eV